Computed positions (Å), a relaxed molecule. Atoms in the order of the SMILES, hydrogens last

atom x y z
N1 2.56 -0.35 -1.47
C2 2.32 0.99 -0.97
C3 1.05 1.23 -0.21
C4 0.11 0.32 0.04
C5 -1.10 0.67 0.78
C6 -2.14 -0.10 1.12
C7 -2.37 -1.54 0.82
F8 -1.40 -2.12 0.12
F9 -2.50 -2.24 1.96
F10 -3.51 -1.71 0.14
H11 1.82 -0.64 -2.10
H12 2.58 -1.02 -0.71
H13 2.36 1.68 -1.81
H14 3.17 1.27 -0.33
H15 0.91 2.25 0.15
H16 0.24 -0.70 -0.31
H17 -1.15 1.70 1.10
H18 -2.96 0.34 1.67

Bonds of each atom but hydrogen, with their lengths:
N1: C2 1.45, H11 1.01, H12 1.01
C2: N1 1.45, C3 1.50, H13 1.09, H14 1.10
C3: C2 1.50, C4 1.33, H15 1.09
C4: C3 1.33, C5 1.46, H16 1.09
C5: C4 1.46, C6 1.34, H17 1.08
C6: C5 1.34, C7 1.49, H18 1.08
C7: C6 1.49, F8 1.33, F9 1.34, F10 1.34
F8: C7 1.33
F9: C7 1.34
F10: C7 1.34

Double bonds: C3=C4, C5=C6

SMILES: NC/C=C/C=C\C(F)(F)F